**Calculated bond dissociation enthalpies of CS(=O)(=O)CC(O)CC(F)(F)F (gas phase, 298.15 K, from a machine-learned potential, ±2 kJ/mol)**

{"bond": "C-S", "radicals_formed": "[CH3] + O=[S](=O)CC(O)CC(F)(F)F", "bond_dissociation_enthalpy_kj_per_mol": 306.2}
{"bond": "C-S", "radicals_formed": "C[S](=O)=O + [CH2]C(O)CC(F)(F)F", "bond_dissociation_enthalpy_kj_per_mol": 310.7}
{"bond": "C-C", "radicals_formed": "[CH2]S(C)(=O)=O + O[CH]CC(F)(F)F", "bond_dissociation_enthalpy_kj_per_mol": 378.9}
{"bond": "C-O", "radicals_formed": "CS(=O)(=O)C[CH]CC(F)(F)F + [OH]", "bond_dissociation_enthalpy_kj_per_mol": 396.3}
{"bond": "C-C", "radicals_formed": "CS(=O)(=O)C[CH]O + [CH2]C(F)(F)F", "bond_dissociation_enthalpy_kj_per_mol": 358.9}
{"bond": "C-C", "radicals_formed": "[CH2]C(O)CS(C)(=O)=O + F[C](F)F", "bond_dissociation_enthalpy_kj_per_mol": 422.5}
{"bond": "C-F", "radicals_formed": "CS(=O)(=O)CC(O)C[C](F)F + [F]", "bond_dissociation_enthalpy_kj_per_mol": 533.1}
{"bond": "C-H", "radicals_formed": "[CH2]S(=O)(=O)CC(O)CC(F)(F)F + [H]", "bond_dissociation_enthalpy_kj_per_mol": 437.5}
{"bond": "C-H", "radicals_formed": "CS(=O)(=O)[CH]C(O)CC(F)(F)F + [H]", "bond_dissociation_enthalpy_kj_per_mol": 427.5}
{"bond": "C-H", "radicals_formed": "CS(=O)(=O)C[C](O)CC(F)(F)F + [H]", "bond_dissociation_enthalpy_kj_per_mol": 380.1}
{"bond": "O-H", "radicals_formed": "CS(=O)(=O)CC([O])CC(F)(F)F + [H]", "bond_dissociation_enthalpy_kj_per_mol": 459.9}
{"bond": "C-H", "radicals_formed": "CS(=O)(=O)CC(O)[CH]C(F)(F)F + [H]", "bond_dissociation_enthalpy_kj_per_mol": 432.0}